Geometry (calculated, isolated molecules, Å, at the energy minimum)

12
C4H6O2
C -1.226 0.238 0.073
H -2.139 -0.190 0.457
H 1.907 -0.531 1.514
O 1.788 1.089 0.449
H -0.161 -1.542 0.848
H -1.119 1.307 0.128
H -0.951 -1.356 -1.440
C 0.023 -0.589 0.377
C -0.529 -0.447 -1.041
O 1.097 1.859 -0.453
C 1.275 -0.012 0.804
H 0.035 0.174 -1.715

Structure: [O-]/[O+]=C\C1CC1

24
C9H9F3O3
C -1.301 2.843 -1.470
H -0.240 -2.650 -1.834
C 0.067 0.642 -1.643
H 0.036 0.336 3.986
H 1.062 -3.618 -1.139
O -0.582 1.431 0.346
F -1.236 2.902 -2.799
H 2.014 -1.656 -0.034
O -0.405 -2.929 0.152
H 0.315 1.738 2.916
H 0.206 0.568 -2.707
F -0.758 3.960 -0.979
O 0.777 -1.252 2.191
C 0.278 -0.166 1.942
F -2.588 2.845 -1.117
H -1.251 0.952 2.917
H 1.900 -1.418 -1.776
C 1.317 -1.511 -0.859
C 0.538 -0.257 -0.639
H 0.096 -2.679 0.936
C 0.423 -2.746 -0.974
C -0.181 0.774 3.018
C 0.109 0.266 0.552
C -0.595 1.626 -0.985

Structure: CC(=O)c1oc(C(F)(F)F)cc1CCO

23
C10H9NO3
C 0.717 2.363 -2.934
C 0.538 0.441 -0.928
H 2.652 1.528 -3.343
H -0.919 0.387 1.259
C -0.425 2.288 -2.144
H -1.420 1.269 -0.552
O 1.266 -1.573 0.116
C -0.515 1.331 -1.141
H 0.786 3.111 -3.712
C -0.816 -2.813 1.765
H 0.572 -1.508 2.661
N -0.416 -0.473 1.115
C 1.766 1.473 -2.727
C -0.417 -1.405 2.199
C -1.374 -0.934 3.273
H 2.471 -0.198 -1.559
H -1.129 -2.910 0.714
H -1.247 2.969 -2.312
H -1.508 -1.630 4.113
O -1.952 0.122 3.207
C 1.675 0.511 -1.732
O -0.814 -3.735 2.537
C 0.510 -0.614 0.126

Structure: O=CC(C=O)NC(=O)c1ccccc1

25
C10H12O3
H -1.763 1.465 2.728
H -1.184 0.725 -0.693
C -3.328 0.025 2.498
C -0.753 0.056 0.035
O -0.544 -0.866 2.189
H -2.153 -1.133 3.503
C 2.602 1.288 -2.123
C 1.818 -1.376 -2.003
H 3.359 -1.736 -3.438
H 2.906 2.324 -2.161
C 2.859 -0.992 -2.835
C -1.117 0.019 1.317
H 1.066 1.650 -0.656
H -4.155 0.680 2.767
O 0.165 -0.875 -0.413
H 0.095 -1.389 1.690
C 1.559 0.917 -1.278
H 1.492 -2.404 -1.943
H -3.687 -0.675 1.736
H -2.572 1.531 1.157
H 4.063 0.638 -3.554
C 1.173 -0.416 -1.230
C -2.185 0.859 1.924
C 3.254 0.342 -2.902
O -2.969 -0.656 3.683

Structure: OCC/C(O)=C/Oc1ccccc1

25
C10H12O3
H 2.511 2.398 -0.307
C 2.568 0.777 -1.692
H -4.833 0.200 0.220
H -4.530 -2.245 -0.068
C 1.864 0.650 0.713
C -1.307 -1.355 0.532
C -2.411 -2.161 0.259
H -2.874 1.642 0.714
H -2.267 -3.224 0.131
H 3.698 0.226 0.530
O 3.931 0.505 -1.346
H -0.319 -1.782 0.607
H 0.921 1.800 -0.792
H 2.036 -0.155 -1.894
C -3.681 -1.613 0.144
C -3.849 -0.239 0.305
C -1.492 0.014 0.695
O -0.469 0.888 0.949
H 4.311 -0.077 -2.006
C 0.733 0.336 1.347
C -2.762 0.576 0.581
C 1.930 1.496 -0.518
O 3.046 0.217 1.243
H 2.529 1.407 -2.581
H 0.715 -0.282 2.235

Structure: OCC/C(O)=C\Oc1ccccc1